## Electron affinities of radicals (computed, gas phase, 298.15 K, ±0.5 kcal/mol)

radical,anion,electron affinity (kcal/mol)
C#CC1(Cl)CC2(C(=O)OC3=NN=N[N]3)OCC2O1,C#CC1(Cl)CC2(C(=O)Oc3nnn[n-]3)OCC2O1,100.1
O=C([CH]F)c1cccc(Cl)c1,O=C([CH-]F)c1cccc(Cl)c1,52.1
[NH]C1CC1,[NH-]C1CC1,14.9
[CH2]C(=O)c1nccc(OC)n1,[CH2-]C(=O)c1nccc(OC)n1,46.4
CS[C](N)C(=O)OCC(F)(F)F,CS[C-](N)C(=O)OCC(F)(F)F,39.7
[C]#CCC1COOO1,[C-]#CCC1COOO1,77.8